**Reaction enthalpies from bond strengths, computed (isolated molecules, 298.15 K, bond dissociation enthalpies in kcal/mol, ±0.5 kcal/mol)**

COCC(O)OC + hydrogen bromide, Br -> bromomethane, CBr + COC(O)CO: ΔH -6.8 kcal/mol
  broken: C-O in COCC(O)OC 83.5, Br-H in hydrogen bromide, Br 87.2
  formed: C-Br in bromomethane, CBr 70.2, O-H in COC(O)CO 107.3

COCCC(O)OC + methane, C -> dimethyl ether, COC + COCCCO: ΔH 17.7 kcal/mol
  broken: O-C in COCCC(O)OC 90.0, C-H in methane, C 104.7
  formed: O-C in dimethyl ether, COC 83.5, C-H in COCCCO 93.5